Computed conformers (gas phase, atoms numbered as in the SMILES, hydrogens last, ±0.1 kcal/mol)

**COC[C@H]1C[C@]1(N)C(N)=O**

{"conformer": "1", "shape": "C1-O2-C3-C4 -66°; O2-C3-C4-C5 -132°; C5-C6-N7-H19 -22°; C5-C6-C8-N9 146°; C6-C8-N9-H21 0°; hydrogen bond N7-H···O2 2.27 Å", "delta_e_kcal_per_mol": 0.00}
{"conformer": "2", "shape": "C1-O2-C3-C4 -175°; O2-C3-C4-C5 -140°; C5-C6-N7-H19 104°; C5-C6-C8-N9 146°; C6-C8-N9-H21 180°", "delta_e_kcal_per_mol": 0.04}
{"conformer": "3", "shape": "C1-O2-C3-C4 177°; O2-C3-C4-C5 -27°; C5-C6-N7-H19 51°; C5-C6-C8-N9 156°; C6-C8-N9-H21 12°; hydrogen bond N7-H···O2 2.08 Å", "delta_e_kcal_per_mol": 1.02}
{"conformer": "4", "shape": "C1-O2-C3-C4 179°; O2-C3-C4-C5 -15°; C5-C6-N7-H19 19°; C5-C6-C8-N9 138°; C6-C8-N9-H21 -171°", "delta_e_kcal_per_mol": 1.39}

**Oc1ccc(Oc2ccccc2)cc1**

{"conformer": "1", "shape": "H15-O1-C2-C3 0°; C4-C5-O6-C7 111°; C5-O6-C7-C8 168°", "delta_e_kcal_per_mol": 0.00}
{"conformer": "2", "shape": "H15-O1-C2-C3 -1°; C4-C5-O6-C7 -82°; C5-O6-C7-C8 -9°", "delta_e_kcal_per_mol": 0.02}
{"conformer": "3", "shape": "H15-O1-C2-C3 2°; C4-C5-O6-C7 120°; C5-O6-C7-C8 162°", "delta_e_kcal_per_mol": 0.03}

**O=C[C@](CCO)(Nc1ncn[nH]1)C(F)(F)F**

{"conformer": "1", "shape": "O1-C2-C3-C4 122°; C2-C3-C4-C5 -56°; C3-C4-C5-O6 72°; C4-C5-O6-H22 -159°; C2-C3-N7-C8 147°; hydrogen bond N7-H···O1 2.06 Å", "delta_e_kcal_per_mol": 0.00}
{"conformer": "2", "shape": "O1-C2-C3-C4 126°; C2-C3-C4-C5 -59°; C3-C4-C5-O6 70°; C4-C5-O6-H22 -159°; C2-C3-N7-C8 -68°; hydrogen bond N12-H···O1 2.03 Å", "delta_e_kcal_per_mol": 2.13}
{"conformer": "3", "shape": "O1-C2-C3-C4 115°; C2-C3-C4-C5 -64°; C3-C4-C5-O6 176°; C4-C5-O6-H22 170°; C2-C3-N7-C8 148°; hydrogen bond N7-H···O1 2.10 Å", "delta_e_kcal_per_mol": 2.48}
{"conformer": "4", "shape": "O1-C2-C3-C4 127°; C2-C3-C4-C5 179°; C3-C4-C5-O6 80°; C4-C5-O6-H22 -85°; C2-C3-N7-C8 -158°; hydrogen bond O6-H···N9 1.85 Å; hydrogen bond N7-H···O1 2.01 Å", "delta_e_kcal_per_mol": 3.76}

**O=C(N[C@]12CCCC[C@@H]1CCC2)C1CCCCC1**

{"conformer": "1", "shape": "O1-C2-N3-C4 -4°; C2-N3-C4-C5 -63°; O1-C2-C13-C14 67°; N3 on C4 axial; C12 on C4 equatorial; C10 on C9 equatorial; C2 on C13 equatorial", "delta_e_kcal_per_mol": 0.00}
{"conformer": "2", "shape": "O1-C2-N3-C4 1°; C2-N3-C4-C5 -65°; O1-C2-C13-C14 -110°; N3 on C4 axial; C12 on C4 equatorial; C10 on C9 equatorial; C2 on C13 equatorial", "delta_e_kcal_per_mol": 1.00}
{"conformer": "3", "shape": "O1-C2-N3-C4 0°; C2-N3-C4-C5 -153°; O1-C2-C13-C14 52°; N3 on C4 axial; C12 on C4 equatorial; C10 on C9 equatorial; C2 on C13 equatorial", "delta_e_kcal_per_mol": 3.23}
{"conformer": "4", "shape": "O1-C2-N3-C4 2°; C2-N3-C4-C5 -66°; O1-C2-C13-C14 51°", "delta_e_kcal_per_mol": 5.69}
{"conformer": "5", "shape": "O1-C2-N3-C4 -4°; C2-N3-C4-C5 -63°; O1-C2-C13-C14 101°", "delta_e_kcal_per_mol": 5.97}

**CN[C@H]1C[C@H]2CNCCS[C@]21B(O)O**

{"conformer": "1", "shape": "C1-N2-C3-C4 173°; S10-C11-B12-O13 -32°; C11-B12-O13-H30 6°; C11-B12-O14-H31 176°", "delta_e_kcal_per_mol": 0.00}
{"conformer": "2", "shape": "C1-N2-C3-C4 68°; S10-C11-B12-O13 -161°; C11-B12-O13-H30 -177°; C11-B12-O14-H31 -5°", "delta_e_kcal_per_mol": 2.43}
{"conformer": "3", "shape": "C1-N2-C3-C4 -177°; S10-C11-B12-O13 -88°; C11-B12-O13-H30 179°; C11-B12-O14-H31 -176°", "delta_e_kcal_per_mol": 4.28}

**CN[C@H]1C[C@@H]2CNCCS[C@@]21B(O)O**

{"conformer": "1", "shape": "C1-N2-C3-C4 81°; S10-C11-B12-O13 -89°; C11-B12-O13-H30 179°; C11-B12-O14-H31 -3°; hydrogen bond N2-H···O13 2.25 Å; hydrogen bond O14-H···N7 1.96 Å", "delta_e_kcal_per_mol": 0.00}
{"conformer": "2", "shape": "C1-N2-C3-C4 -51°; S10-C11-B12-O13 -88°; C11-B12-O13-H30 177°; C11-B12-O14-H31 -5°; hydrogen bond O14-H···N7 1.99 Å", "delta_e_kcal_per_mol": 2.38}
{"conformer": "3", "shape": "C1-N2-C3-C4 170°; S10-C11-B12-O13 159°; C11-B12-O13-H30 178°; C11-B12-O14-H31 5°", "delta_e_kcal_per_mol": 3.68}
{"conformer": "4", "shape": "C1-N2-C3-C4 168°; S10-C11-B12-O13 -23°; C11-B12-O13-H30 4°; C11-B12-O14-H31 178°", "delta_e_kcal_per_mol": 6.56}
{"conformer": "5", "shape": "C1-N2-C3-C4 75°; S10-C11-B12-O13 -30°; C11-B12-O13-H30 9°; C11-B12-O14-H31 4°", "delta_e_kcal_per_mol": 6.97}